Geometry, calculated (gas phase, Å, at the energy minimum)

CN(CC(=O)N[C@@H]1N[C@](C)(C#N)CCO1)c1nncs1, C11H16N6O2S:

Rotational constants (GHz): 0.575, 0.200, 0.185

36
C11H16N6O2S
H 1.58 2.65 2.02
H 3.65 1.57 1.23
N 2.49 0.53 -0.92
C -3.23 -0.64 0.36
C 1.34 1.41 -0.97
N 0.89 -1.92 0.99
C 1.69 -1.13 0.71
H -2.51 1.12 -2.33
H -3.72 1.48 -1.08
N -4.92 -0.73 1.80
C 4.07 -0.87 0.25
O 1.37 2.36 0.05
H 0.65 1.21 1.62
H -4.32 -2.09 3.27
N 0.07 0.69 -0.88
H 2.87 0.50 2.41
H 1.39 1.95 -1.91
C 2.78 0.95 1.42
C -0.22 -0.37 -1.66
H -3.99 0.14 -2.19
O 0.54 -0.83 -2.50
C -3.23 0.69 -1.63
H 4.85 -0.15 0.02
H -0.66 1.05 -0.28
H -1.30 -1.89 -0.69
C -4.10 -1.56 2.35
C 2.74 -0.13 0.35
N -4.43 -0.19 0.64
H 4.03 -1.62 -0.54
H 4.30 -1.37 1.19
C -1.54 -1.05 -1.35
H 2.41 -0.13 -1.68
H -1.93 -1.47 -2.28
C 1.53 1.80 1.35
S -2.60 -1.77 1.52
N -2.50 -0.17 -0.71

CN(CC(=O)O)[C@@]1(O)OCCC[C@@H]1CCO, C10H19NO5:

Rotational constants (GHz): 0.711, 0.427, 0.346

35
C10H19NO5
O -2.13 0.51 -0.08
C 2.20 0.81 -2.03
C -0.83 1.10 -2.40
C -0.90 -0.13 -0.27
H -1.71 -3.10 2.08
C -0.95 -1.06 2.05
H -1.29 0.31 -3.00
H -0.15 -2.92 1.28
H -0.39 -1.13 2.99
C 1.40 1.49 2.16
C -0.20 -0.15 1.09
H 1.64 0.76 2.93
H -2.84 -1.93 0.25
H -0.73 1.46 2.45
H -2.66 0.37 -0.87
C 1.07 -0.13 -1.68
C -1.13 -2.44 1.43
O -1.12 -1.44 -0.78
H 0.79 -0.57 0.92
C -0.01 1.27 1.64
H -1.92 -0.63 2.28
O 2.37 1.31 1.14
O 3.15 0.17 -2.74
H 1.46 -0.76 -0.88
H 0.89 -0.79 -2.54
H 1.48 2.48 2.60
O 2.29 1.97 -1.73
H -1.59 1.81 -2.08
H -0.21 2.00 0.86
N -0.10 0.59 -1.25
H 2.14 1.86 0.39
C -1.83 -2.31 0.10
H -1.89 -3.26 -0.43
H 3.86 0.81 -2.87
H -0.14 1.65 -3.03